# Calculated interaction energies (gas phase, molecules kept rigid in the shapes that they have in contact, zero with the same shapes far apart, ±0.1 kcal/mol)

## COC[C@@H]1CO1 and tetrahydrofuran, C1CCOC1, C···O

| distance (Å) | interaction energy (kcal/mol) |
| --- | --- |
| 2.93 | -2.2 |
| 3.13 | -4.4 |
| 3.33 | -4.9 |
| 3.53 | -4.7 |
| 3.73 | -4.1 |
| 4.03 | -3.2 |
| 4.33 | -2.4 |
| 4.83 | -1.4 |
| 5.33 | -0.9 |
| 6.33 | -0.4 |
| 7.33 | -0.2 |
| 9.33 | -0.1 |

## NC1=NOCC1 and acetamide, CC(N)=O, H···O

| distance (Å) | interaction energy (kcal/mol) |
| --- | --- |
| 1.55 | -4.7 |
| 1.75 | -9.0 |
| 1.95 | -10.0 |
| 2.15 | -9.5 |
| 2.35 | -8.4 |
| 2.65 | -6.6 |
| 2.95 | -5.1 |
| 3.45 | -3.3 |
| 3.95 | -2.2 |
| 4.95 | -1.0 |
| 5.95 | -0.6 |
| 7.95 | -0.2 |

## C#C/C=C/C[SiH3] and hydrogen fluoride, F, C···H

| distance (Å) | interaction energy (kcal/mol) |
| --- | --- |
| 1.76 | -2.4 |
| 1.96 | -5.3 |
| 2.16 | -6.0 |
| 2.36 | -5.6 |
| 2.56 | -4.9 |
| 2.86 | -3.6 |
| 3.16 | -2.6 |
| 3.66 | -1.4 |
| 4.16 | -0.7 |
| 5.16 | -0.2 |
| 6.16 | 0.0 |
| 8.16 | 0.0 |

## SC1=NOCC1 and bromomethane, CBr, C···Br

| distance (Å) | interaction energy (kcal/mol) |
| --- | --- |
| 3.33 | -2.1 |
| 3.53 | -4.6 |
| 3.73 | -5.2 |
| 3.93 | -4.9 |
| 4.13 | -4.3 |
| 4.43 | -3.3 |
| 4.73 | -2.5 |
| 5.23 | -1.5 |
| 5.73 | -1.0 |
| 6.73 | -0.5 |
| 7.73 | -0.3 |
| 9.73 | -0.1 |